A distorted molecule, computed positions (Å) and forces (kcal/mol/Å, ±0.2). Atoms in the order of the SMILES, hydrogens last

**C=CCCC(=C=O)c1ccc(C#N)cc1**

Energy above the relaxed shape: 23.7 kcal/mol

atom x y z Fx Fy Fz
C1 -0.219 1.204 -3.048 1.2 -8.2 5.1
C2 -1.368 0.610 -2.730 -32.7 38.9 -21.9
C3 -1.669 -0.558 -1.948 170.5 -69.0 32.6
C4 -2.130 -0.390 -0.556 -39.8 17.5 15.0
C5 -1.300 0.505 0.336 3.0 -1.0 -4.9
C6 -1.706 1.753 0.498 -1.8 2.6 -0.3
O7 -2.082 2.842 0.644 0.9 -2.4 0.1
C8 -0.036 0.080 0.943 0.9 -0.2 -0.1
C9 0.823 1.000 1.566 -0.3 -0.6 -0.1
C10 2.009 0.591 2.144 0.5 -0.2 0.3
C11 2.375 -0.759 2.109 0.4 0.8 0.4
C12 3.607 -1.186 2.703 0.1 -0.1 0.0
N13 4.603 -1.531 3.184 -0.4 0.1 -0.2
C14 1.535 -1.683 1.491 -0.3 -0.1 -0.1
C15 0.344 -1.266 0.914 0.3 0.1 0.7
H16 0.730 0.784 -2.741 0.3 -0.7 0.7
H17 -0.197 2.119 -3.623 -1.6 -1.3 0.0
H18 -2.304 1.060 -3.048 2.1 13.7 -8.8
H19 -2.065 -1.386 -2.455 -31.1 -16.9 -18.7
H20 -0.473 -1.064 -1.776 -64.7 24.7 -10.7
H21 -2.310 -1.337 -0.044 1.5 -0.7 -5.0
H22 -3.112 0.062 -0.711 -8.4 3.3 17.0
H23 0.560 2.049 1.594 0.1 0.4 -0.1
H24 2.661 1.310 2.618 -0.3 -0.3 -0.1
H25 1.817 -2.725 1.465 -0.1 -0.1 -0.1
H26 -0.292 -2.000 0.445 -0.2 -0.2 -0.6